## Reaction thermochemistry (calculated, gas phase, 298.15 K, ±0.03 eV)

reaction	type	heat of reaction (eV)	ΔG (eV)
CC(=O)NCNC(=O)OCCN + water (O) ⇌ acetic acid (CC(=O)O) + NCCOC(=O)NCN	hydrolysis of the C(=O)-N bond	0.275	0.196
CC(=O)NCNC(=O)OCCN + chlorine (ClCl) ⇌ NCCOC(=O)NCNC(=O)CCl + hydrogen chloride (Cl)	chlorination of a saturated carbon	-1.103	-1.049
CC(=O)NCNC(=O)OCCN + chlorine (ClCl) ⇌ CC(=O)NC(Cl)NC(=O)OCCN + hydrogen chloride (Cl)	chlorination of a saturated carbon	-1.227	-1.197
CC(=O)NCNC(=O)OCN(C)C + water (O) ⇌ acetic acid (CC(=O)O) + CN(C)COC(=O)NCN	hydrolysis of the C(=O)-N bond	0.271	0.193
CC(=O)NCNC(=O)OCN(C)C + chlorine (ClCl) ⇌ CC(=O)NCNC(=O)OCN(C)CCl + hydrogen chloride (Cl)	chlorination of a saturated carbon	-1.416	-1.382
CC(=O)NCNC(=O)OCN(C)C + water (O) ⇌ CC(=O)NCNC(=O)O + CN(C)CO	hydrolysis of the C(=O)-O bond	0.160	0.083
CC(=O)NCOC(=O)NCBr + water (O) ⇌ CC(=O)NCO + O=C(O)NCBr	hydrolysis of the C(=O)-O bond	0.138	0.054
CC(=O)NCOC(=O)NCBr + chlorine (ClCl) ⇌ CC(=O)NC(Cl)OC(=O)NCBr + hydrogen chloride (Cl)	chlorination of a saturated carbon	-1.042	-1.020
CC(=O)NCOC(=O)NCBr + water (O) ⇌ CC(=O)NCOC(=O)O + NCBr	hydrolysis of the C(=O)-N bond	0.340	0.247
CC(=O)NCOC(=O)NCBr + hydrogen chloride (Cl) ⇌ CC(=O)NCOC(=O)NCCl + hydrogen bromide (Br)	exchange of bromine for chlorine	0.098	0.088
CC(=O)NCOC(=O)NCC(F)(F)F + water (O) ⇌ CC(=O)NCO + O=C(O)NCC(F)(F)F	hydrolysis of the C(=O)-O bond	0.130	0.037
CC(=O)NCOC(=O)NCC(F)(F)F + methane (C) ⇌ CCNC(=O)OCNC(C)=O + fluoroform (FC(F)F)	exchange of groups with methane	0.299	0.198
CC(=O)NCOC(=O)NCC(F)(F)F + water (O) ⇌ CC(=O)NCOC(=O)O + NCC(F)(F)F	hydrolysis of the C(=O)-N bond	0.400	0.304
CC(=O)NCOC(=O)NCC(F)(F)F + chlorine (ClCl) ⇌ CC(=O)NCOC(=O)NC(Cl)C(F)(F)F + hydrogen chloride (Cl)	chlorination of a saturated carbon	-1.117	-1.080